## Isomers of C18H32N2O3 (computed, gas phase, 298.15 K, machine-learned potential, ±1 kcal/mol)

isomer	relative enthalpy (kcal/mol)
COC(=O)[C@H]1CC[C@@H]([C@@H](C)[C@@H]2CCCC[C@H](NC(C)=O)N2)CC1	0.0
CN[C@@H]1C[C@H](C(=O)O[C@@H]2CCCCO[C@H]2C)[C@H]2CCN(C)[C@@H]2C1	30.6
CCN([C@@H]1CCC[C@@H]2OCNC[C@H]21)[C@H]1CC[C@@H]2CO[C@@H]2CCO1	70.5
CN([C@@H]1CCNC1)[C@@]1(COC[C@H]2CCC[C@H](C=O)CC2)CCO1	81.0